**Enthalpies of isomers (computed, gas phase, 298.15 K)**

C15H26FN3O4S (±0.3 kcal/mol)

{"isomer": "CO[C@@H]1CCC[C@@H](NC(=O)N[C@@H]2SCOC[C@H]2F)CC[C@@H]1/C=N\\O", "enthalpy_above_the_lowest_of_these_kcal_per_mol": 4.2}
{"isomer": "CO[C@@H]1CCC[C@@H](NC(=O)N[C@H]2SCOC[C@H]2F)CC[C@@H]1/C=N/O", "enthalpy_above_the_lowest_of_these_kcal_per_mol": 1.5}
{"isomer": "CO[C@@H]1CCC[C@@H](NC(=O)N[C@H]2SCOC[C@H]2F)CC[C@@H]1/C=N\\O", "enthalpy_above_the_lowest_of_these_kcal_per_mol": 0.2}
{"isomer": "CO[C@@H]1CCC[C@@H](NC(=O)N[C@@H]2SCOC[C@@H]2F)CC[C@H]1/C=N/O", "enthalpy_above_the_lowest_of_these_kcal_per_mol": 0.0}

C7H12N2O3 (±0.2 kcal/mol)

{"isomer": "CC(C)/C=N\\OC(=O)CC(N)=O", "enthalpy_above_the_lowest_of_these_kcal_per_mol": 1.2}
{"isomer": "CC(C)/C=N/OC(=O)CC(N)=O", "enthalpy_above_the_lowest_of_these_kcal_per_mol": 0.0}

C9H11F3O2 (±0.2 kcal/mol)

{"isomer": "C=CC/C=C\\[C@@H](OC=C)OC(F)(F)F", "enthalpy_above_the_lowest_of_these_kcal_per_mol": 1.2}
{"isomer": "C=CC/C=C/[C@@H](OC=C)OC(F)(F)F", "enthalpy_above_the_lowest_of_these_kcal_per_mol": 0.0}

C11H15NO (±0.2 kcal/mol)

{"isomer": "CC(C)[C@@H]1O[C@@H]1c1ccc(N)cc1", "enthalpy_above_the_lowest_of_these_kcal_per_mol": 0.5}
{"isomer": "CC(C)[C@@H]1O[C@H]1c1ccc(N)cc1", "enthalpy_above_the_lowest_of_these_kcal_per_mol": 0.0}

C11H13ClFN (±0.2 kcal/mol)

{"isomer": "CN(/C=C\\c1ccc(Cl)cc1)CCF", "enthalpy_above_the_lowest_of_these_kcal_per_mol": 4.3}
{"isomer": "CN(/C=C/c1ccc(Cl)cc1)CCF", "enthalpy_above_the_lowest_of_these_kcal_per_mol": 0.0}

C8H10F3N (±0.2 kcal/mol)

{"isomer": "C=CC(C=C)N/C=C\\C(F)(F)F", "enthalpy_above_the_lowest_of_these_kcal_per_mol": 1.2}
{"isomer": "C=CC(C=C)N/C=C/C(F)(F)F", "enthalpy_above_the_lowest_of_these_kcal_per_mol": 0.0}

C5H9ClO4S (±0.5 kcal/mol)

{"isomer": "COC(=O)C[C@@H](Cl)S(C)(=O)=O", "enthalpy_above_the_lowest_of_these_kcal_per_mol": 11.9}
{"isomer": "CS(=O)(=O)[C@@H](Cl)CCC(=O)O", "enthalpy_above_the_lowest_of_these_kcal_per_mol": 0.0}

C6H9FO (±0.18 kcal/mol)

{"isomer": "CC(=O)C/C=C(\\C)F", "enthalpy_above_the_lowest_of_these_kcal_per_mol": 1.7}
{"isomer": "CC(=O)C/C=C(/C)F", "enthalpy_above_the_lowest_of_these_kcal_per_mol": 0.0}